Isomers of C11H11NO2, calculated (gas phase, 298.15 K, ±0.2 kcal/mol)

isomer,enthalpy above the lowest of these (kcal/mol)
COC(=O)/N=C/C=C/c1ccccc1,0.0
COC(=O)/N=C\C=C\c1ccccc1,1.9
COC(=O)/N=C/C=C\c1ccccc1,3.1
COC(=O)/N=C\C=C/c1ccccc1,5.1